## Computed proton affinities of CC(=O)NCNC(=O)C(CCO)N(C)C (isolated molecules, 298.15 K, from a machine-learned potential, ±0.6 kcal/mol)

| ion formed | atom | proton affinity (kcal/mol) |
| --- | --- | --- |
| CC(=O)NCNC(=O)C(CCO)[NH+](C)C | N | 236.5 |
| CC(=O)NCNC(=[OH+])C(CCO)N(C)C | O | 231.6 |